Reaction thermochemistry, computed (gas phase, 298.15 K, ±3 to 5 kJ/mol):

reaction	type	ΔH (kJ/mol)	Gibbs energy of reaction (kJ/mol)
CC(=O)OC(Cl)C(N)(O)CN + hydrogen chloride (Cl) -> CC(=O)OCC(N)(O)CN + chlorine (ClCl)	reverse of the chlorination of a saturated carbon	121.4	118.5
acetic acid (CC(=O)O) + NCC(N)(O)CO -> CC(=O)OCC(N)(O)CN + water (O)	reverse of the hydrolysis of the C(=O)-O bond	-2.8	1.8
CC(=O)OC=C(N)CN + water (O) -> CC(=O)OCC(N)(O)CN	reverse of the loss of water	-53.8	-1.6
CC(=O)OCC(N)(O)C(N)Cl + hydrogen chloride (Cl) -> CC(=O)OCC(N)(O)CN + chlorine (ClCl)	reverse of the chlorination of a saturated carbon	139.9	138.9
CC(C)(C)c1nc(-c2ccccc2)nc(S)c1[N+](=O)[O-] + water (O) -> CC(C)(C)c1cc(S)nc(-c2ccccc2)n1 + nitric acid (O[N+](=O)[O-])	reverse of the nitration of the aromatic ring with nitric acid	80.7	73.1
CC(C)(C)c1cc(S)nc(-c2ccccc2Cl)n1 + hydrogen chloride (Cl) -> CC(C)(C)c1cc(S)nc(-c2ccccc2)n1 + chlorine (ClCl)	reverse of the chlorination of the aromatic ring	103.1	100.1
CC(C)(CCl)c1cc(S)nc(-c2ccccc2)n1 + hydrogen chloride (Cl) -> CC(C)(C)c1cc(S)nc(-c2ccccc2)n1 + chlorine (ClCl)	reverse of the chlorination of a saturated carbon	120.7	116.8
CC(C)(C)c1cc(S)nc(-c2ccc([N+](=O)[O-])cc2)n1 + water (O) -> CC(C)(C)c1cc(S)nc(-c2ccccc2)n1 + nitric acid (O[N+](=O)[O-])	reverse of the nitration of the aromatic ring with nitric acid	128.0	121.6
C=CC(OC=N)S(C)=O + ethane (CC) -> C=CC(OC(C)=N)S(C)=O + methane (C)	reverse of the exchange of groups with methane	-39.0	-36.7
CC(=N)OC(CCBr)S(C)=O -> C=CC(OC(C)=N)S(C)=O + hydrogen bromide (Br)	reverse of the addition of hydrogen bromide to the C=C bond	79.7	33.0
C=CC(Cl)(OC(C)=N)S(C)=O + hydrogen chloride (Cl) -> C=CC(OC(C)=N)S(C)=O + chlorine (ClCl)	reverse of the chlorination of a saturated carbon	105.3	100.1
ethylene (C=C) + CC(=N)OC(C)S(C)=O -> C=CC(OC(C)=N)S(C)=O + methane (C)	reverse of the exchange of groups with methane	-13.7	-10.5
Cn1nnnc1NS(=O)(=O)c1snc2c1C(Cl)CC1CC(CN)C1N2 + hydrogen chloride (Cl) -> Cn1nnnc1NS(=O)(=O)c1snc2c1CCC1CC(CN)C1N2 + chlorine (ClCl)	reverse of the chlorination of a saturated carbon	129.6	125.3
CC1CC2CCc3c(nsc3S(=O)(=O)Nc3nnnn3C)NC12 + methylamine (CN) -> Cn1nnnc1NS(=O)(=O)c1snc2c1CCC1CC(CN)C1N2 + methane (C)	reverse of the exchange of groups with methane	-24.7	-15.4
Cn1nnnc1NS(=O)(=O)c1snc2c1CCC1(Cl)CC(CN)C1N2 + hydrogen chloride (Cl) -> Cn1nnnc1NS(=O)(=O)c1snc2c1CCC1CC(CN)C1N2 + chlorine (ClCl)	reverse of the chlorination of a saturated carbon	118.8	117.1
Cn1nnnc1NS(=O)(=O)c1snc2c1CCCCC(CN)CN2 -> Cn1nnnc1NS(=O)(=O)c1snc2c1CCC1CC(CN)C1N2 + hydrogen ([H][H])	reverse of the opening of the four-membered ring with hydrogen	77.9	43.6
CC(C)CNC(=O)C(N)C(C)(C)Cl + hydrogen chloride (Cl) -> CC(C)CNC(=O)C(N)C(C)C + chlorine (ClCl)	reverse of the chlorination of a saturated carbon	137.4	130.3
CC(C)C(N)C(=O)O + CC(C)CN -> CC(C)CNC(=O)C(N)C(C)C + water (O)	reverse of the hydrolysis of the C(=O)-N bond	-39.5	-32.8
CC(C)C(Cl)NC(=O)C(N)C(C)C + hydrogen chloride (Cl) -> CC(C)CNC(=O)C(N)C(C)C + chlorine (ClCl)	reverse of the chlorination of a saturated carbon	131.1	126.2
isobutane (CC(C)C) + CC(C)CNC(=O)CN -> CC(C)CNC(=O)C(N)C(C)C + methane (C)	reverse of the exchange of groups with methane	-22.7	-13.4
CC(C)(C)CNc1cc(-c2ccccc2)ccc1[N+](=O)[O-] + water (O) -> CC(C)(C)CNc1cccc(-c2ccccc2)c1 + nitric acid (O[N+](=O)[O-])	reverse of the nitration of the aromatic ring with nitric acid	142.8	135.6
CC(C)(C)CNc1ccc(Cl)c(-c2ccccc2)c1 + hydrogen chloride (Cl) -> CC(C)(C)CNc1cccc(-c2ccccc2)c1 + chlorine (ClCl)	reverse of the chlorination of the aromatic ring	115.8	113.2
CC(C)(C)CNc1cccc(-c2cccc(Cl)c2)c1 + hydrogen chloride (Cl) -> CC(C)(C)CNc1cccc(-c2ccccc2)c1 + chlorine (ClCl)	reverse of the chlorination of the aromatic ring	124.5	121.5
ethane (CC) + CC(C)CNc1cccc(-c2ccccc2)c1 -> CC(C)(C)CNc1cccc(-c2ccccc2)c1 + methane (C)	reverse of the exchange of groups with methane	-19.0	-13.7
COCCC(=O)C(O)C#CCCl + hydrogen chloride (Cl) -> CC#CC(O)C(=O)CCOC + chlorine (ClCl)	reverse of the chlorination of a saturated carbon	100.1	95.5
CC#CC(O)C(C)=O + CCOC -> CC#CC(O)C(=O)CCOC + methane (C)	reverse of the exchange of groups with methane	-10.9	1.3
CC#CC(O)C(O)(O)CCOC -> CC#CC(O)C(=O)CCOC + water (O)	reverse of the hydration of the carbonyl group	36.0	-16.3
CC#CC(O)C(O)CCOC -> CC#CC(O)C(=O)CCOC + hydrogen ([H][H])	reverse of the hydrogenation of the C=O bond	71.8	33.1
N#CN1CCN(N)C(Cl)C1 + hydrogen chloride (Cl) -> N#CN1CCN(N)CC1 + chlorine (ClCl)	reverse of the chlorination of a saturated carbon	127.5	124.8
NC(=O)N1CCN(N)CC1 -> N#CN1CCN(N)CC1 + water (O)	reverse of the addition of water to the C≡N bond	123.7	74.6
N#CN1CCN(N)CC1Cl + hydrogen chloride (Cl) -> N#CN1CCN(N)CC1 + chlorine (ClCl)	reverse of the chlorination of a saturated carbon	125.7	123.1